Vibrations (computed, isolated molecules, harmonic)

NCOB(OC[C@H](O)[C@H]1CCCOCC1)c1cnno1, C11H20BN3O5

Frequencies (harmonic, cm-1): 10, 19, 22, 39, 43, 57, 71, 89, 96, 116, 143, 164, 179, 197, 227, 234, 266, 268, 325, 345, 364, 378, 405, 431, 448, 463, 494, 541, 567, 578, 591, 595, 657, 689, 717, 725, 764, 834, 852, 869, 879, 910, 942, 956, 968, 985, 992, 1008, 1024, 1034, 1045, 1065, 1084, 1097, 1106, 1136, 1145, 1154, 1181, 1185, 1189, 1213, 1222, 1267, 1273, 1283, 1292, 1306, 1313, 1326, 1343, 1347, 1353, 1372, 1374, 1388, 1392, 1399, 1403, 1410, 1416, 1426, 1426, 1453, 1478, 1485, 1487, 1499, 1501, 1508, 1516, 1517, 1594, 1677, 2975, 2980, 2997, 3020, 3023, 3031, 3038, 3054, 3070, 3071, 3077, 3094, 3097, 3106, 3121, 3130, 3300, 3594, 3692, 3816
Zero-point energy: 876 kJ/mol
Entropy at 298.15 K (vibrations below 60 cm^-1 counted as 60): 632.5 J/(mol K)
Rotational constants (GHz): 0.610, 0.130, 0.114

NCOB(OC[C@H](O)[C@@H]1CCCOCC1)c1cnno1, C11H20BN3O5

Frequencies (harmonic, cm-1): 7, 22, 33, 36, 61, 90, 102, 108, 134, 149, 159, 166, 224, 229, 243, 258, 284, 299, 333, 339, 380, 407, 413, 435, 450, 467, 517, 544, 570, 590, 616, 637, 686, 695, 722, 774, 778, 843, 854, 865, 874, 901, 926, 929, 939, 955, 980, 986, 1011, 1038, 1052, 1060, 1090, 1103, 1111, 1128, 1146, 1167, 1174, 1185, 1187, 1226, 1245, 1270, 1272, 1282, 1298, 1309, 1312, 1327, 1331, 1337, 1351, 1361, 1378, 1390, 1396, 1400, 1405, 1410, 1421, 1423, 1436, 1461, 1474, 1477, 1490, 1496, 1512, 1520, 1523, 1529, 1592, 1670, 2978, 2992, 3008, 3016, 3028, 3032, 3036, 3056, 3069, 3082, 3087, 3094, 3097, 3103, 3128, 3162, 3303, 3547, 3645, 3792
Zero-point energy: 879 kJ/mol
Entropy at 298.15 K (vibrations below 60 cm^-1 counted as 60): 609.5 J/(mol K)
Rotational constants (GHz): 0.533, 0.177, 0.152

NCO/C(=C/c1cn(CC(N)=O)nn1)CN, C8H14N6O2

Frequencies (harmonic, cm-1): 25, 29, 44, 82, 91, 102, 106, 134, 153, 221, 248, 261, 284, 317, 349, 364, 382, 404, 441, 447, 482, 515, 566, 582, 655, 674, 676, 721, 781, 800, 825, 834, 858, 862, 882, 883, 957, 969, 975, 1052, 1053, 1060, 1086, 1118, 1148, 1171, 1181, 1193, 1217, 1270, 1289, 1294, 1328, 1352, 1358, 1388, 1394, 1399, 1426, 1453, 1469, 1504, 1520, 1522, 1584, 1632, 1658, 1683, 1706, 1775, 3028, 3076, 3087, 3089, 3148, 3165, 3199, 3270, 3492, 3536, 3563, 3576, 3624, 3713
Zero-point energy: 645 kJ/mol
Entropy at 298.15 K (vibrations below 60 cm^-1 counted as 60): 538.5 J/(mol K)
Rotational constants (GHz): 1.115, 0.232, 0.208

NCOC(=O)[C@H](/C=N/O)C(=O)n1nnnc1C(N)=O, C7H9N7O5

Frequencies (harmonic, cm-1): 18, 22, 38, 50, 62, 70, 86, 93, 126, 152, 161, 185, 200, 225, 244, 294, 328, 340, 371, 378, 384, 401, 415, 436, 454, 559, 585, 597, 636, 670, 686, 718, 728, 757, 796, 798, 879, 912, 935, 952, 966, 1005, 1011, 1060, 1080, 1117, 1127, 1150, 1201, 1215, 1230, 1260, 1275, 1285, 1327, 1362, 1364, 1392, 1428, 1446, 1463, 1517, 1540, 1627, 1682, 1693, 1774, 1794, 1835, 3096, 3100, 3160, 3162, 3543, 3587, 3634, 3731, 3838
Zero-point energy: 519 kJ/mol
Entropy at 298.15 K (vibrations below 60 cm^-1 counted as 60): 594.5 J/(mol K)
Rotational constants (GHz): 0.558, 0.251, 0.233

NCOC(=O)c1nc(O[C@H]2CC[C@H](S(N)(=O)=O)S2)nc2ncoc12, C11H13N5O6S2

Frequencies (harmonic, cm-1): 14, 22, 28, 38, 64, 70, 81, 91, 95, 125, 146, 158, 185, 212, 216, 238, 255, 269, 306, 331, 343, 354, 375, 392, 394, 428, 444, 470, 484, 515, 521, 536, 573, 593, 621, 635, 661, 705, 739, 739, 756, 790, 797, 798, 805, 828, 829, 889, 907, 922, 922, 924, 935, 935, 958, 1010, 1023, 1056, 1093, 1094, 1102, 1114, 1162, 1175, 1181, 1204, 1205, 1225, 1260, 1262, 1292, 1300, 1307, 1340, 1349, 1360, 1376, 1391, 1398, 1402, 1407, 1441, 1476, 1481, 1496, 1516, 1562, 1586, 1640, 1663, 1683, 1775, 3070, 3082, 3090, 3097, 3122, 3123, 3143, 3158, 3277, 3533, 3541, 3631, 3646
Zero-point energy: 708 kJ/mol
Entropy at 298.15 K (vibrations below 60 cm^-1 counted as 60): 652.7 J/(mol K)
Rotational constants (GHz): 0.336, 0.118, 0.094

NCOC(=O)c1nc(O[C@H]2CC[C@@H](S(N)(=O)=O)S2)nc2ncoc12, C11H13N5O6S2

Frequencies (harmonic, cm-1): 15, 22, 27, 42, 57, 66, 73, 108, 127, 141, 158, 170, 188, 227, 245, 259, 276, 281, 295, 318, 339, 378, 386, 400, 440, 451, 466, 468, 503, 520, 534, 549, 553, 578, 604, 622, 648, 694, 737, 746, 758, 764, 798, 814, 820, 830, 832, 870, 893, 920, 922, 924, 930, 937, 948, 1000, 1013, 1062, 1066, 1079, 1096, 1113, 1169, 1172, 1188, 1190, 1210, 1224, 1262, 1277, 1284, 1299, 1308, 1332, 1345, 1355, 1365, 1398, 1400, 1412, 1416, 1441, 1472, 1483, 1497, 1507, 1559, 1584, 1639, 1659, 1673, 1770, 3069, 3079, 3090, 3113, 3123, 3134, 3139, 3182, 3279, 3542, 3550, 3646, 3656
Zero-point energy: 709 kJ/mol
Entropy at 298.15 K (vibrations below 60 cm^-1 counted as 60): 643.6 J/(mol K)
Rotational constants (GHz): 0.321, 0.132, 0.110